Conformers, calculated (isolated molecules, atoms numbered as in the SMILES, hydrogens last, ±0.1 kcal/mol):

C#Cc1ccncc1COC(=O)n1cc(F)nc1NC(=O)CC:

conformer: shape | energy above the lowest (kcal/mol)
- 1: C7-C8-C9-O10 -107°; C8-C9-O10-C11 80°; C9-O10-C11-O12 5°; O10-C11-N13-C14 2°; N17-C18-N19-C20 -2°; hydrogen bond N19-H···O12 1.97 Å | 0.00
- 2: C7-C8-C9-O10 -110°; C8-C9-O10-C11 -168°; C9-O10-C11-O12 -5°; O10-C11-N13-C14 -3°; N17-C18-N19-C20 2°; hydrogen bond N19-H···O12 1.97 Å | 0.32
- 3: C7-C8-C9-O10 108°; C8-C9-O10-C11 -80°; C9-O10-C11-O12 -6°; O10-C11-N13-C14 -1°; N17-C18-N19-C20 -4°; hydrogen bond N19-H···O12 1.97 Å | 0.79
- 4: C7-C8-C9-O10 108°; C8-C9-O10-C11 -81°; C9-O10-C11-O12 -5°; O10-C11-N13-C14 -2°; N17-C18-N19-C20 4°; hydrogen bond N19-H···O12 1.94 Å | 3.23

C#Cc1ccncc1OCC:

- 1: C7-C8-O9-C10 0°; C8-O9-C10-C11 180° | 0.00
- 2: C7-C8-O9-C10 -3°; C8-O9-C10-C11 -78° | 1.18
- 3: C7-C8-O9-C10 105°; C8-O9-C10-C11 175° | 1.93

C#Cc1ccnnc1CN:

- 1: N7-C8-C9-N10 104°; C8-C9-N10-H16 -56° | 0.00
- 2: N7-C8-C9-N10 0°; C8-C9-N10-H16 -57° | 0.13
- 3: N7-C8-C9-N10 94°; C8-C9-N10-H16 -68° | 0.99

C#Cc1ccnnc1/N=C/[C@@H]1CN[C@@H]2C[C@@H](NO)C[C@H]2C1:

- 1: N7-C8-N9-C10 -46°; N9-C10-C11-C12 137°; C15-C16-N17-O18 -79°; C16-N17-O18-H35 128°; C10 on C11 axial; C15 on C14 equatorial; C19 on C20 equatorial | 0.00
- 2: N7-C8-N9-C10 -45°; N9-C10-C11-C12 139°; C15-C16-N17-O18 48°; C16-N17-O18-H35 126°; C10 on C11 axial; C15 on C14 equatorial; C19 on C20 equatorial | 0.59
- 3: N7-C8-N9-C10 38°; N9-C10-C11-C12 140°; C15-C16-N17-O18 -79°; C16-N17-O18-H35 126°; C10 on C11 axial; C15 on C14 equatorial; C19 on C20 equatorial | 1.26
- 4: N7-C8-N9-C10 43°; N9-C10-C11-C12 -71°; C15-C16-N17-O18 48°; C16-N17-O18-H35 127°; C10 on C11 axial; C15 on C14 equatorial; C19 on C20 equatorial | 2.67

C#Cc1ccnnc1/N=C/[C@@H]1CN[C@H]2C[C@@H](NO)C[C@@H]2C1:

- 1: N7-C8-N9-C10 -43°; N9-C10-C11-C12 0°; C15-C16-N17-O18 -166°; C16-N17-O18-H35 -127°; C10 on C11 equatorial; C15 on C14 equatorial; C19 on C20 equatorial | 0.00
- 2: N7-C8-N9-C10 -44°; N9-C10-C11-C12 -2°; C15-C16-N17-O18 175°; C16-N17-O18-H35 124°; C10 on C11 equatorial; C15 on C14 equatorial; C19 on C20 equatorial | 0.43
- 3: N7-C8-N9-C10 -44°; N9-C10-C11-C12 -127°; C15-C16-N17-O18 -166°; C16-N17-O18-H35 -127°; C10 on C11 equatorial; C15 on C14 equatorial; C19 on C20 equatorial | 0.69
- 4: N7-C8-N9-C10 -42°; N9-C10-C11-C12 -123°; C15-C16-N17-O18 -71°; C16-N17-O18-H35 125°; C10 on C11 equatorial; C15 on C14 equatorial; C19 on C20 equatorial | 1.04
- 5: N7-C8-N9-C10 41°; N9-C10-C11-C12 115°; C15-C16-N17-O18 -72°; C16-N17-O18-H35 126°; C10 on C11 equatorial; C15 on C14 equatorial; C19 on C20 equatorial | 1.16

C#Cc1ccnnc1/N=C\[C@@H]1CN[C@@H]2C[C@H](NO)C[C@@H]2C1:

- 1: N7-C8-N9-C10 67°; N9-C10-C11-C12 -168°; C15-C16-N17-O18 57°; C16-N17-O18-H35 125°; C10 on C11 axial; C15 on C14 equatorial; C19 on C20 axial | 0.00
- 2: N7-C8-N9-C10 -61°; N9-C10-C11-C12 -133°; C15-C16-N17-O18 75°; C16-N17-O18-H35 -123° | 4.82
- 3: N7-C8-N9-C10 -60°; N9-C10-C11-C12 -131°; C15-C16-N17-O18 -51°; C16-N17-O18-H35 -125° | 5.31